Distorted molecules, calculated positions (Å) and forces (eV/Å, ±0.009). Atoms in the order of the SMILES, hydrogens last

## CN(C)C1=C[C@@H](O)C1

Energy above the relaxed shape: 1.93 eV

{"atoms": ["C", "N", "C", "C", "C", "C", "O", "C", "H", "H", "H", "H", "H", "H", "H", "H", "H", "H", "H"],
 "positions": [[0.93, -1.96, -0.19], [0.31, -0.83, -0.85], [-0.65, -1.43, -1.62], [0.07, 0.28, -0.08], [-0.83, 1.29, -0.11], [-0.11, 2.06, 0.97], [-0.83, 2.37, 2.15], [0.9, 0.87, 1.04], [1.35, -2.63, -0.93], [1.73, -1.61, 0.46], [0.21, -2.52, 0.42], [-1.02, -0.28, -2.35], [-0.37, -1.92, -2.48], [-1.63, -1.55, -1.28], [-1.69, 1.53, -0.73], [0.35, 2.99, 0.66], [-1.42, 1.63, 2.32], [1.93, 1.1, 0.79], [0.85, 0.34, 1.99]],
 "forces": [[1.24, 0.13, 1.01], [1.85, -1.68, 1.66], [-2.85, 7.33, -4.19], [-0.51, 0.17, -0.11], [0.01, -0.07, -0.07], [0.03, 0.03, 0.0], [-0.01, -0.05, -0.04], [0.07, -0.05, -0.03], [-0.01, 0.05, 0.02], [0.12, -0.14, 0.11], [0.0, 0.04, 0.0], [0.47, -2.79, 1.4], [1.01, -1.84, -1.11], [-1.42, -1.11, 1.33], [-0.02, -0.04, 0.03], [0.0, -0.01, -0.01], [0.01, 0.02, 0.01], [0.0, 0.0, 0.01], [0.0, 0.0, -0.02]]}

Bond to hydrogen, length, relaxed length, force on H away from its neighbour:
C1–H9 1.08 1.08 -0.05
C1–H10 1.09 1.09 0.11
C1–H11 1.10 1.10 -0.02
C3–H12 1.41 1.09 -3.12
C3–H13 1.03 1.08 2.08
C3–H14 1.04 1.09 1.89
C5–H15 1.09 1.09 -0.01
C6–H16 1.08 1.08 -0.01
O7–H17 0.96 0.96 -0.02
C8–H18 1.08 1.08 0.00
C8–H19 1.09 1.09 -0.02

## CSCSC[N+](=O)[O-]

Energy above the relaxed shape: 0.50 eV

{"atoms": ["C", "S", "C", "S", "C", "N", "O", "O", "H", "H", "H", "H", "H", "H", "H"],
 "positions": [[-1.16, 0.96, -2.16], [-0.6, -0.57, -1.62], [-1.15, -0.54, 0.12], [-0.34, 0.68, 1.17], [1.38, 0.22, 1.0], [1.62, -0.95, 1.89], [1.17, -2.08, 1.6], [2.45, -0.73, 2.86], [-0.73, 1.81, -1.6], [-2.31, 1.06, -2.09], [-0.88, 1.1, -3.23], [-0.97, -1.52, 0.56], [-2.17, -0.29, 0.15], [2.07, 0.99, 1.3], [1.6, -0.14, -0.03]],
 "forces": [[-1.95, 2.61, -0.79], [0.56, -1.74, 0.88], [1.52, -0.23, -0.41], [-0.1, 0.8, -0.04], [-0.51, -1.31, -1.07], [3.11, -1.53, 2.26], [0.3, 2.2, 0.38], [-2.56, -0.57, -2.46], [-0.18, -0.56, -0.24], [1.7, -0.2, -0.17], [-0.21, -0.31, 0.85], [-0.12, -0.07, -0.31], [-1.2, 0.23, 0.12], [-0.05, 0.33, 0.26], [-0.31, 0.36, 0.75]]}

Bond to hydrogen, length, relaxed length, force on H away from its neighbour:
C1–H9 1.10 1.09 -0.62
C1–H10 1.16 1.08 -1.72
C1–H11 1.11 1.09 -0.91
C3–H12 1.09 1.09 -0.08
C3–H13 1.05 1.09 1.22
C5–H14 1.08 1.08 0.28
C5–H15 1.11 1.09 -0.87